Proton affinities, computed (isolated molecules, 298.15 K, ±2 kJ/mol)

NC(=O)c1c[nH]c(CO)n1:

ion formed	atom	proton affinity (kJ/mol)
NC(=O)c1c[nH]c(CO)[nH+]1	N	944
NC(=[OH+])c1c[nH]c(CO)n1	O	928

CS(=O)(=O)C=CC=NC(F)F:

ion formed	atom	proton affinity (kJ/mol)
CS(=O)(=O)C=CC=[NH+]C(F)F	N	870
CS(=O)(=[OH+])C=CC=NC(F)F	O	789

CC(=O)CC=CC(O)Cc1ccccc1:

ion formed	atom	proton affinity (kJ/mol)
CC(=O)CC=CC([OH2+])Cc1ccccc1	O	915
CC(=[OH+])CC=CC(O)Cc1ccccc1	O	912

CC(C)(C)C=CO[Si](C)(C)C:

ion formed	atom	proton affinity (kJ/mol)
CC(C)(C)C=C[OH+][Si](C)(C)C	O	839

CC(=O)ON=CCC(=O)O:

ion formed	atom	proton affinity (kJ/mol)
CC(=O)O[NH+]=CCC(=O)O	N	889

CC(C)(C)c1ccc2cccc(S)c2c1:

ion formed	atom	proton affinity (kJ/mol)
CC(C)(C)c1ccc2cccc([SH2+])c2c1	S	814